Bond strengths of C=CCC(=O)Cl, calculated (isolated molecules, 298.15 K, from a machine-learned potential, ±1.8 kJ/mol)

bond,radicals formed,bond dissociation enthalpy (kJ/mol)
C-C,[CH2]C=C + O=[C]Cl,300.2
C-H,C=C[CH]C(=O)Cl + [H],339.7
C-Cl,C=CC[C]=O + [Cl],352.3
C-C,[CH]=C + [CH2]C(=O)Cl,400.4
C-H,C=[C]CC(=O)Cl + [H],459.3
C-H,[CH]=CCC(=O)Cl + [H],466.3